**Acidities of COS(=O)(=O)OCOC(C)=O (calculated, isolated molecules, 298.15 K, ±0.5 kcal/mol)**

ion formed	atom	deprotonation enthalpy (kcal/mol)
[CH2-]C(=O)OCOS(=O)(=O)OC	C	351.1